# Conformers of CNc1ccc2cc(C(C)C)ccc2n1 (computed, gas phase, atoms numbered as in the SMILES, hydrogens last, machine-learned potential, ±0.004 eV)

conformer: shape | ΔE (eV)
1: C1-N2-C3-C4 -169°; C7-C8-C9-C10 -116° | 0.000
2: C1-N2-C3-C4 -171°; C7-C8-C9-C10 -64° | 0.018
3: C1-N2-C3-C4 20°; C7-C8-C9-C10 -116° | 0.043